## Conformers (calculated, gas phase, atoms numbered as in the SMILES, hydrogens last, from a machine-learned potential, ±0.4 kJ/mol)

### C=C([SiH3])/C=C\CC#N

| conformer | shape | ΔE (kJ/mol) |
| --- | --- | --- |
| 1 | C1-C2-C4-C5 53°; C4-C5-C6-C7 -103° | 0.0 |
| 2 | C1-C2-C4-C5 -54°; C4-C5-C6-C7 -132° | 2.0 |
| 3 | C1-C2-C4-C5 -51°; C4-C5-C6-C7 -135° | 8.8 |

### C/C=C/C1CCC1

| conformer | shape | ΔE (kJ/mol) |
| --- | --- | --- |
| 1 | C2-C3-C4-C5 -128° | 0.0 |
| 2 | C2-C3-C4-C5 -131° | 4.6 |
| 3 | C2-C3-C4-C5 -52° | 16.3 |

### C/C=C\C1CCC1

| conformer | shape | ΔE (kJ/mol) |
| --- | --- | --- |
| 1 | C2-C3-C4-C5 -130° | 0.0 |
| 2 | C2-C3-C4-C5 -178° | 8.1 |
| 3 | C2-C3-C4-C5 54° | 12.4 |

### Cc1ccc(C(=N)COc2ccccc2)cc1

| conformer | shape | ΔE (kJ/mol) |
| --- | --- | --- |
| 1 | C4-C5-C6-N7 3°; C5-C6-C8-O9 178°; C6-C8-O9-C10 -84°; C8-O9-C10-C11 11° | 0.0 |
| 2 | C4-C5-C6-N7 0°; C5-C6-C8-O9 -180°; C6-C8-O9-C10 -180°; C8-O9-C10-C11 180° | 0.0 |
| 3 | C4-C5-C6-N7 -32°; C5-C6-C8-O9 -39°; C6-C8-O9-C10 -66°; C8-O9-C10-C11 173° | 4.3 |
| 4 | C4-C5-C6-N7 150°; C5-C6-C8-O9 -41°; C6-C8-O9-C10 -68°; C8-O9-C10-C11 176° | 4.3 |
| 5 | C4-C5-C6-N7 -29°; C5-C6-C8-O9 -48°; C6-C8-O9-C10 176°; C8-O9-C10-C11 -175° | 8.9 |

### FC(F)(F)O[C@]12CCCNC[C@@H]1CCNC2

| conformer | shape | ΔE (kJ/mol) |
| --- | --- | --- |
| 1 | F1-C2-O5-C6 163°; C2-O5-C6-C7 -71°; O5 on C6 axial; C7 on C6 equatorial; C11 on C12 equatorial | 0.0 |
| 2 | F1-C2-O5-C6 164°; C2-O5-C6-C7 -71°; O5 on C6 axial; C7 on C6 equatorial; C11 on C12 equatorial | 8.4 |
| 3 | F1-C2-O5-C6 -76°; C2-O5-C6-C7 -71°; O5 on C6 axial; C7 on C6 equatorial; C11 on C12 equatorial | 13.7 |
| 4 | F1-C2-O5-C6 162°; C2-O5-C6-C7 -72° | 25.0 |
| 5 | F1-C2-O5-C6 164°; C2-O5-C6-C7 -76° | 28.7 |

### O=C(O)[C@H]1C[C@H](O)[C@@H]2NCC[C@H]21

| conformer | shape | ΔE (kJ/mol) |
| --- | --- | --- |
| 1 | O1-C2-O3-H13 0°; O1-C2-C4-C5 -26°; C5-C6-O7-H18 -146° | 0.0 |
| 2 | O1-C2-O3-H13 0°; O1-C2-C4-C5 152°; C5-C6-O7-H18 -144° | 7.3 |
| 3 | O1-C2-O3-H13 -1°; O1-C2-C4-C5 -27°; C5-C6-O7-H18 167° | 11.2 |
| 4 | O1-C2-O3-H13 0°; O1-C2-C4-C5 150°; C5-C6-O7-H18 169° | 17.9 |
| 5 | O1-C2-O3-H13 -180°; O1-C2-C4-C5 -21°; C5-C6-O7-H18 -146° | 18.5 |